**Calculated geometry and vibrations of N[C@@H]1[C@H](O)C[C@@]2(O)S[C@@H]12, C5H9NO2S (isolated molecules, Å, at the energy minimum)**

Harmonic vibrations (cm^-1): 114, 157, 164, 266, 286, 303, 328, 354, 404, 452, 520, 533, 575, 611, 668, 731, 820, 888, 920, 958, 982, 1037, 1054, 1113, 1122, 1140, 1174, 1203, 1219, 1275, 1318, 1336, 1364, 1385, 1403, 1406, 1446, 1483, 1653, 3033, 3053, 3121, 3137, 3158, 3505, 3588, 3794, 3811
Zero-point energy: 3.990 eV
Entropy at 298.15 K (vibrations below 60 cm^-1 counted as 60): 381.2 J/(mol K)
Rotational constants (GHz): 2.242, 1.093, 1.054

18
N[C@@H]1[C@H](O)C[C@@]2(O)S[C@@H]12 C5H9NO2S
C -1.235 -0.766 -0.294
H 0.215 -1.596 0.978
N 1.759 0.352 -0.709
O 1.319 0.546 1.945
H 1.913 -0.108 1.564
H 1.864 0.340 -1.715
H -1.196 -1.000 1.870
C -0.617 0.288 -1.130
S -2.322 0.686 -0.602
H -0.488 0.136 -2.195
C -0.532 -0.801 1.033
C 0.169 0.560 1.131
O -1.633 -1.996 -0.765
C 0.479 0.959 -0.335
H -0.500 1.294 1.570
H -2.178 -1.856 -1.544
H 2.517 0.916 -0.347
H 0.465 2.045 -0.456